Computed molecules in contact (gas phase, best geometry found, against the relaxed molecules far apart, from a machine-learned potential, ±0.004 eV):

pair: binding energy (eV); closest contact
- C=C/C=N/O with uracil, O=c1cc[nH]c(=O)[nH]1: 0.605; H···O 1.82 Å
- Oc1cc[nH]n1 with pyridine, c1ccncc1: 0.405; H···N 1.94 Å